Reaction energies (calculated, isolated molecules, 298.15 K, from a machine-learned potential, ±0.5 kcal/mol):

reaction	type	ΔH (kcal/mol)
O=CC=CCF + water, O = O=CCC(O)CF	addition of water to the C=C bond	-10.6